Conformers (calculated, gas phase, atoms numbered as in the SMILES, hydrogens last, from a machine-learned potential, ±0.4 kJ/mol):

CO/C(Cc1ccc(OC)cc1)=N/C[Si](C)(C)C

conformer: shape | ΔE (kJ/mol)
1: C1-O2-C3-C4 -178°; O2-C3-C4-C5 97°; C3-C4-C5-C6 122°; C7-C8-O9-C10 -1°; C3-N13-C14-Si15 118° | 0.0
2: C1-O2-C3-C4 -178°; O2-C3-C4-C5 99°; C3-C4-C5-C6 121°; C7-C8-O9-C10 -178°; C3-N13-C14-Si15 118° | 0.0
3: C1-O2-C3-C4 178°; O2-C3-C4-C5 -100°; C3-C4-C5-C6 -131°; C7-C8-O9-C10 0°; C3-N13-C14-Si15 103° | 6.1
4: C1-O2-C3-C4 178°; O2-C3-C4-C5 -104°; C3-C4-C5-C6 45°; C7-C8-O9-C10 -180°; C3-N13-C14-Si15 103° | 6.2

CO/C(Cc1ccc(OC)cc1)=N\C[Si](C)(C)C

1: C1-O2-C3-C4 13°; O2-C3-C4-C5 73°; C3-C4-C5-C6 51°; C7-C8-O9-C10 180°; C3-N13-C14-Si15 -94° | 0.0
2: C1-O2-C3-C4 12°; O2-C3-C4-C5 73°; C3-C4-C5-C6 -135°; C7-C8-O9-C10 -1°; C3-N13-C14-Si15 -94° | 0.2
3: C1-O2-C3-C4 17°; O2-C3-C4-C5 69°; C3-C4-C5-C6 42°; C7-C8-O9-C10 0°; C3-N13-C14-Si15 93° | 1.4
4: C1-O2-C3-C4 17°; O2-C3-C4-C5 70°; C3-C4-C5-C6 44°; C7-C8-O9-C10 -179°; C3-N13-C14-Si15 92° | 1.9
5: C1-O2-C3-C4 17°; O2-C3-C4-C5 67°; C3-C4-C5-C6 -146°; C7-C8-O9-C10 -2°; C3-N13-C14-Si15 93° | 1.9

CO/C(Cc1ccc([N+](=O)[O-])cc1)=N\CC(=O)O

1: C1-O2-C3-C4 10°; O2-C3-C4-C5 70°; C3-C4-C5-C6 27°; C7-C8-N9-O10 179°; C3-N14-C15-C16 -78° | 0.0
2: C1-O2-C3-C4 8°; O2-C3-C4-C5 72°; C3-C4-C5-C6 40°; C7-C8-N9-O10 0°; C3-N14-C15-C16 179°; hydrogen bond O18-H···N14 1.91 Å | 1.7
3: C1-O2-C3-C4 8°; O2-C3-C4-C5 74°; C3-C4-C5-C6 44°; C7-C8-N9-O10 1°; C3-N14-C15-C16 -180°; hydrogen bond O18-H···N14 1.92 Å | 1.7

CO/C(Cc1ccc([N+](=O)[O-])cc1)=N/CC(N)=O

1: C1-O2-C3-C4 -176°; O2-C3-C4-C5 92°; C3-C4-C5-C6 -76°; C7-C8-N9-O10 -180°; C3-N14-C15-C16 101° | 0.0
2: C1-O2-C3-C4 -176°; O2-C3-C4-C5 90°; C3-C4-C5-C6 97°; C7-C8-N9-O10 -2°; C3-N14-C15-C16 104° | 0.0
3: C1-O2-C3-C4 -177°; O2-C3-C4-C5 97°; C3-C4-C5-C6 -71°; C7-C8-N9-O10 -177°; C3-N14-C15-C16 99° | 0.2
4: C1-O2-C3-C4 -177°; O2-C3-C4-C5 94°; C3-C4-C5-C6 -65°; C7-C8-N9-O10 0°; C3-N14-C15-C16 -173° | 0.4
5: C1-O2-C3-C4 -178°; O2-C3-C4-C5 69°; C3-C4-C5-C6 51°; C7-C8-N9-O10 2°; C3-N14-C15-C16 177° | 4.1

CO/C(Cc1ccc([N+](=O)[O-])cc1)=N/CC1CC1

1: C1-O2-C3-C4 -178°; O2-C3-C4-C5 101°; C3-C4-C5-C6 -50°; C7-C8-N9-O10 0°; C3-N14-C15-C16 126° | 0.0
2: C1-O2-C3-C4 -175°; O2-C3-C4-C5 94°; C3-C4-C5-C6 111°; C7-C8-N9-O10 -1°; C3-N14-C15-C16 113° | 1.4
3: C1-O2-C3-C4 -178°; O2-C3-C4-C5 101°; C3-C4-C5-C6 -41°; C7-C8-N9-O10 -180°; C3-N14-C15-C16 174° | 4.4
4: C1-O2-C3-C4 -178°; O2-C3-C4-C5 84°; C3-C4-C5-C6 -161°; C7-C8-N9-O10 -1°; C3-N14-C15-C16 171° | 5.5
5: C1-O2-C3-C4 -176°; O2-C3-C4-C5 79°; C3-C4-C5-C6 -72°; C7-C8-N9-O10 179°; C3-N14-C15-C16 -92° | 6.0

CO/C(Cc1ccc([N+](=O)[O-])cc1)=N\CCl

1: C1-O2-C3-C4 9°; O2-C3-C4-C5 72°; C3-C4-C5-C6 34°; C7-C8-N9-O10 0°; C3-N14-C15-Cl16 -80° | 0.0
2: C1-O2-C3-C4 12°; O2-C3-C4-C5 74°; C3-C4-C5-C6 47°; C7-C8-N9-O10 -179°; C3-N14-C15-Cl16 77° | 3.1
3: C1-O2-C3-C4 7°; O2-C3-C4-C5 76°; C3-C4-C5-C6 -134°; C7-C8-N9-O10 0°; C3-N14-C15-Cl16 -176° | 4.8